**Effects of one substituent, calculated (isolated molecules, 298.15 K, from a machine-learned potential, ±0.02 eV)**

**Bond dissociation enthalpy**

substituent: molecule, product, bond dissociation enthalpy (eV)
- phenoxy: O=C(O)Cc1cccc(COc2ccccc2)c1, O=C(O)Cc1cccc([CH]Oc2ccccc2)c1 + [H], 3.684
- acetoxy: CC(=O)OCc1cccc(CC(=O)O)c1, CC(=O)O[CH]c1cccc(CC(=O)O)c1 + [H], 3.734
- chloro: O=C(O)Cc1cccc(CCl)c1, O=C(O)Cc1cccc([CH]Cl)c1 + [H], 3.744
- ethyl: CCCc1cccc(CC(=O)O)c1, CC[CH]c1cccc(CC(=O)O)c1 + [H], 3.823
- nitro: O=C(O)Cc1cccc(C[N+](=O)[O-])c1, O=C(O)Cc1cccc([CH][N+](=O)[O-])c1 + [H], 3.831
- H: Cc1cccc(CC(=O)O)c1, [CH2]c1cccc(CC(=O)O)c1 + [H], 3.888
- tert-butyl: CC(C)(C)Cc1cccc(CC(=O)O)c1, CC(C)(C)[CH]c1cccc(CC(=O)O)c1 + [H], 4.048

substituent: molecule, product, bond dissociation enthalpy (eV)
- carbamoyl: NC(=O)c1cc[nH]c(=O)c1, NC(=O)c1c[c][nH]c(=O)c1 + [H], 4.862
- methylsulfinyl: CS(=O)c1cc[nH]c(=O)c1, CS(=O)c1c[c][nH]c(=O)c1 + [H], 4.893
- dimethylamino: CN(C)c1cc[nH]c(=O)c1, CN(C)c1c[c][nH]c(=O)c1 + [H], 4.894
- methoxymethyl: COCc1cc[nH]c(=O)c1, COCc1c[c][nH]c(=O)c1 + [H], 4.900
- ethyl: CCc1cc[nH]c(=O)c1, CCc1c[c][nH]c(=O)c1 + [H], 4.900
- cyclopropyl: O=c1cc(C2CC2)cc[nH]1, O=c1cc(C2CC2)c[c][nH]1 + [H], 4.900
- 4-methylphenyl: Cc1ccc(-c2cc[nH]c(=O)c2)cc1, Cc1ccc(-c2c[c][nH]c(=O)c2)cc1 + [H], 4.904
- methylthio: CSc1cc[nH]c(=O)c1, CSc1c[c][nH]c(=O)c1 + [H], 4.904
- H: O=c1cccc[nH]1, O=c1ccc[c][nH]1 + [H], 4.904
- 4-methoxyphenyl: COc1ccc(-c2cc[nH]c(=O)c2)cc1, COc1ccc(-c2c[c][nH]c(=O)c2)cc1 + [H], 4.905
- oxiranyl: O=c1cc(C2CO2)cc[nH]1, O=c1cc(C2CO2)c[c][nH]1 + [H], 4.910
- 2-thienyl: O=c1cc(-c2cccs2)cc[nH]1, O=c1cc(-c2cccs2)c[c][nH]1 + [H], 4.912
- 4-(trifluoromethyl)phenyl: O=c1cc(-c2ccc(C(F)(F)F)cc2)cc[nH]1, O=c1cc(-c2ccc(C(F)(F)F)cc2)c[c][nH]1 + [H], 4.915
- acetyl: CC(=O)c1cc[nH]c(=O)c1, CC(=O)c1c[c][nH]c(=O)c1 + [H], 4.916
- propynyl: CC#Cc1cc[nH]c(=O)c1, CC#Cc1c[c][nH]c(=O)c1 + [H], 4.918
- 4-nitrophenyl: O=c1cc(-c2ccc([N+](=O)[O-])cc2)cc[nH]1, O=c1cc(-c2ccc([N+](=O)[O-])cc2)c[c][nH]1 + [H], 4.920
- ethynyl: C#Cc1cc[nH]c(=O)c1, C#Cc1c[c][nH]c(=O)c1 + [H], 4.925
- carboxy: O=C(O)c1cc[nH]c(=O)c1, O=C(O)c1c[c][nH]c(=O)c1 + [H], 4.933
- trifluoromethoxy: O=c1cc(OC(F)(F)F)cc[nH]1, O=c1cc(OC(F)(F)F)c[c][nH]1 + [H], 4.953
- nitro: O=c1cc([N+](=O)[O-])cc[nH]1, O=c1cc([N+](=O)[O-])c[c][nH]1 + [H], 4.957

**Proton affinity**

substituent: molecule, product, proton affinity (eV)
- nitro: O=Cc1cccc(C(=O)NC[N+](=O)[O-])c1, O=Cc1cccc(C(=[OH+])NC[N+](=O)[O-])c1, 8.709
- cyano: N#CCNC(=O)c1cccc(C=O)c1, N#CCNC(=[OH+])c1cccc(C=O)c1, 8.805
- trifluoromethyl: O=Cc1cccc(C(=O)NCC(F)(F)F)c1, O=Cc1cccc(C(=[OH+])NCC(F)(F)F)c1, 8.931
- chloro: O=Cc1cccc(C(=O)NCCl)c1, O=Cc1cccc(C(=[OH+])NCCl)c1, 8.943
- bromo: O=Cc1cccc(C(=O)NCBr)c1, O=Cc1cccc(C(=[OH+])NCBr)c1, 8.956
- hydroxy: O=Cc1cccc(C(=O)NCO)c1, O=Cc1cccc(C(=[OH+])NCO)c1, 9.144
- ethynyl: C#CCNC(=O)c1cccc(C=O)c1, C#CCNC(=[OH+])c1cccc(C=O)c1, 9.173
- formyl: O=CCNC(=O)c1cccc(C=O)c1, O=CCNC(=[OH+])c1cccc(C=O)c1, 9.178
- methylthio: CSCNC(=O)c1cccc(C=O)c1, CSCNC(=[OH+])c1cccc(C=O)c1, 9.196
- H: CNC(=O)c1cccc(C=O)c1, CNC(=[OH+])c1cccc(C=O)c1, 9.258
- carboxy: O=Cc1cccc(C(=O)NCC(=O)O)c1, O=Cc1cccc(C(=[OH+])NCC(=O)O)c1, 9.271
- acetyl: CC(=O)CNC(=O)c1cccc(C=O)c1, CC(=O)CNC(=[OH+])c1cccc(C=O)c1, 9.307
- methyl: CCNC(=O)c1cccc(C=O)c1, CCNC(=[OH+])c1cccc(C=O)c1, 9.313
- vinyl: C=CCNC(=O)c1cccc(C=O)c1, C=CCNC(=[OH+])c1cccc(C=O)c1, 9.352
- acetoxy: CC(=O)OCNC(=O)c1cccc(C=O)c1, CC(=O)OCNC(=[OH+])c1cccc(C=O)c1, 9.354
- isopropyl: CC(C)CNC(=O)c1cccc(C=O)c1, CC(C)CNC(=[OH+])c1cccc(C=O)c1, 9.366
- tert-butyl: CC(C)(C)CNC(=O)c1cccc(C=O)c1, CC(C)(C)CNC(=[OH+])c1cccc(C=O)c1, 9.391
- cyclopropyl: O=Cc1cccc(C(=O)NCC2CC2)c1, O=Cc1cccc(C(=[OH+])NCC2CC2)c1, 9.410
- phenyl: O=Cc1cccc(C(=O)NCc2ccccc2)c1, O=Cc1cccc(C(=[OH+])NCc2ccccc2)c1, 9.459
- carbamoyl: NC(=O)CNC(=O)c1cccc(C=O)c1, NC(=O)CNC(=[OH+])c1cccc(C=O)c1, 9.574